## Isomers, computed (gas phase, 298.15 K)

### C6H14N2O2S (±0.2 kcal/mol)

isomer	relative enthalpy (kcal/mol)
CS(=O)(=O)[C@H]1CC[C@@H](NN)C1	1.5
CS(=O)(=O)[C@H]1CC[C@H](NN)C1	0.0

### C9H9ClO2 (±0.2 kcal/mol)

isomer	relative enthalpy (kcal/mol)
O/C(=C/Oc1ccccc1)CCl	2.1
O/C(=C\Oc1ccccc1)CCl	0.0

### C12H13F3OSi (±0.3 kcal/mol)

isomer	relative enthalpy (kcal/mol)
C=CO[C@H]([SiH3])/C=C\c1ccc(C(F)(F)F)cc1	1.3
C=CO[C@H]([SiH3])/C=C/c1ccc(C(F)(F)F)cc1	0.0

### C5H8F3NO2 (±0.5 kcal/mol)

isomer	relative enthalpy (kcal/mol)
COCC[C@H](N=O)C(F)(F)F	64.5
O=N[C@H](CCCO)C(F)(F)F	55.6
COCN(C=O)CC(F)(F)F	7.7
O=CN(CCO)CC(F)(F)F	0.0

### C7H9NO3 (±0.2 kcal/mol)

isomer	relative enthalpy (kcal/mol)
C=CCC(=O)/N=C\CC(=O)O	0.2
C=CCC(=O)/N=C/CC(=O)O	0.0

### C7H6O2S (±0.5 kcal/mol)

isomer	relative enthalpy (kcal/mol)
C#Cc1ccc([S@](C)=O)o1	93.7
CSC1=CC(=O)C=CC1=O	38.7
O=CCC(=O)c1cccs1	28.4
O=Cc1cc(O)cc(S)c1	20.2
C=Cc1ccc(C(=O)O)s1	16.2
O=C(O)/C=C/c1cccs1	15.1
O=C(O)c1cccc(S)c1	0.6
O=C(O)c1ccc(S)cc1	0.0